**Computed conformers of CC(C)(C)/C=N/C(=O)Cc1ccncc1 (isolated molecules, atoms numbered as in the SMILES, hydrogens last, machine-learned potential, ±0.1 kcal/mol)**

conformer: shape, energy above the lowest (kcal/mol)
1: C1-C2-C5-N6 3°; C5-N6-C7-O8 64°; N6-C7-C9-C10 58°; C7-C9-C10-C11 77°, 0.00
2: C1-C2-C5-N6 124°; C5-N6-C7-O8 66°; N6-C7-C9-C10 53°; C7-C9-C10-C11 78°, 0.00
3: C1-C2-C5-N6 1°; C5-N6-C7-O8 62°; N6-C7-C9-C10 57°; C7-C9-C10-C11 -92°, 0.05
4: C1-C2-C5-N6 0°; C5-N6-C7-O8 46°; N6-C7-C9-C10 -83°; C7-C9-C10-C11 -84°, 1.27
5: C1-C2-C5-N6 4°; C5-N6-C7-O8 53°; N6-C7-C9-C10 175°; C7-C9-C10-C11 75°, 1.49